Calculated isomers (gas phase, 298.15 K, from a machine-learned potential, ±0.6 kcal/mol)

C9H9F3O

isomer	enthalpy above the lowest of these (kcal/mol)
C#C[C@H]1CCC(=O)[C@@H](C(F)(F)F)C1	0.0
CC#C/C=C(\OC(F)(F)F)C1CC1	32.5

C9H9NO4

isomer	enthalpy above the lowest of these (kcal/mol)
NC(=O)c1cccc(OCC(=O)O)c1	0.0
C=Cc1cc(OC(C)=O)c(C(N)=O)o1	23.1
Cc1cccc(C(=O)OC[N+](=O)[O-])c1	69.0